A molecule relaxed and distorted: computed positions (Å); atoms in the order of the SMILES, hydrogens last

CC(=O)N[C@H](CN)CC#N:

Relaxed:
atom x y z
C1 -1.071 -1.250 -2.560
C2 -0.597 -1.322 -1.132
O3 -0.529 -2.375 -0.518
N4 -0.242 -0.136 -0.567
C5 0.047 -0.051 0.847
C6 0.085 1.415 1.254
N7 -1.120 2.100 0.797
C8 1.366 -0.754 1.188
C9 2.504 -0.133 0.511
N10 3.386 0.391 -0.021
H11 -0.873 -0.286 -3.021
H12 -2.142 -1.446 -2.579
H13 -0.579 -2.035 -3.127
H14 -0.556 0.718 -0.997
H15 -0.735 -0.574 1.405
H16 0.246 1.464 2.336
H17 0.941 1.891 0.773
H18 -1.928 1.799 1.326
H19 -1.034 3.098 0.930
H20 1.537 -0.718 2.264
H21 1.295 -1.798 0.887

1.691 eV higher:
atom x y z
C1 -1.020 -1.248 -2.621
C2 -0.644 -1.313 -1.199
O3 -0.549 -2.390 -0.539
N4 -0.165 -0.093 -0.522
C5 0.025 -0.018 0.871
C6 0.162 1.387 1.255
N7 -1.028 2.031 0.788
C8 1.329 -0.715 1.164
C9 2.458 -0.148 0.507
N10 3.371 0.338 -0.029
H11 -0.823 -0.281 -2.942
H12 -2.093 -1.401 -2.484
H13 -0.622 -2.054 -3.055
H14 -0.528 0.631 -0.951
H15 -0.744 -0.602 1.466
H16 0.268 1.471 2.361
H17 0.942 1.888 0.767
H18 -1.887 1.835 1.332
H19 -1.056 3.094 0.973
H20 1.481 -0.748 2.189
H21 1.301 -1.794 0.863